(MgS)16 clusters by shape (machine-learned potential, ±0.4 kcal/mol), calculated:

| shape | neighbours per atom | length × width × height (Å) | energy above the lowest of the shapes tried (kcal/mol) |
| --- | --- | --- | --- |
| block of 2 × 4 × 4 atoms | 4.0 | 7.7 × 7.7 × 2.9 | 0.0 |
| stack of 4 rings of 8 atoms | 3.5 | 7.6 × 6.3 × 6.2 | 38.5 |
| hollow cage | 3.0 | 8.3 × 7.6 × 7.6 | 24.8 |

Lowest (Å):
atom,x,y,z
Mg,0.293,0.286,0.270
S,-0.166,-0.074,2.573
Mg,0.184,0.128,5.018
S,-0.079,0.031,7.460
S,-0.167,2.591,-0.078
Mg,0.088,2.490,2.485
S,-0.161,2.550,4.952
Mg,0.181,2.473,7.374
Mg,0.186,5.036,0.133
S,-0.161,4.958,2.554
Mg,0.084,5.018,5.022
S,-0.174,4.917,7.585
S,-0.075,7.478,0.046
Mg,0.185,7.380,2.488
S,-0.171,7.582,4.932
Mg,0.285,7.223,7.237
S,2.607,0.048,0.031
Mg,2.347,0.134,2.473
S,2.698,-0.078,4.919
Mg,2.235,0.271,7.223
Mg,2.346,2.489,0.128
S,2.694,2.556,2.550
Mg,2.444,2.486,5.019
S,2.694,2.575,7.583
S,2.699,4.934,-0.072
Mg,2.446,5.023,2.492
S,2.690,4.954,4.960
Mg,2.339,5.020,7.382
Mg,2.239,7.238,0.286
S,2.698,7.586,2.592
Mg,2.342,7.376,5.036
S,2.599,7.462,7.479


(NaCl)12 clusters by shape (±0.017 eV):

| shape | neighbours per atom | length × width × height (Å) | energy above the lowest of the shapes tried (eV) |
| --- | --- | --- | --- |
| block of 2 × 2 × 6 atoms | 3.7 | 13.3 × 2.9 × 2.9 | 0.40 |
| stack of 3 rings of 8 atoms | 3.3 | 6.6 × 6.6 × 5.4 | 0.88 |
| hollow cage | 3.0 | 7.7 × 7.4 × 6.9 | 1.10 |
| stack of 4 rings of 6 atoms | 3.5 | 8.1 × 5.6 × 4.9 | 0.34 |
| stack of 2 rings of 12 atoms | 3.0 | 9.8 × 9.7 × 2.9 | 1.97 |
| block of 2 × 3 × 4 atoms | 3.8 | 8.3 × 5.6 × 3.0 | 0.00 |

Lowest (Å):
Na 0.200 0.135 0.204
Cl -0.110 -0.065 2.797
Na 0.099 0.044 5.473
Cl -0.033 0.055 8.132
Cl -0.144 2.725 -0.017
Na -0.013 2.725 2.739
Cl -0.067 2.726 5.424
Na 0.067 2.727 8.124
Na 0.190 5.316 0.203
Cl -0.121 5.515 2.795
Na 0.085 5.407 5.472
Cl -0.048 5.398 8.131
Cl 2.774 0.060 0.067
Na 2.635 0.050 2.726
Cl 2.844 -0.055 5.401
Na 2.541 0.142 7.993
Na 2.660 2.731 0.079
Cl 2.777 2.732 2.776
Na 2.724 2.733 5.459
Cl 2.870 2.733 8.213
Cl 2.765 5.401 0.067
Na 2.624 5.414 2.725
Cl 2.830 5.521 5.401
Na 2.527 5.324 7.993


(NaF)18 clusters by shape (from a machine-learned potential, ±0.4 kcal/mol):

shape: stack of 3 rings of 12 atoms, block of 2 × 3 × 6 atoms, stack of 6 rings of 6 atoms, block of 3 × 3 × 4 atoms, block of 2 × 2 × 9 atoms, hollow cage
neighbours per atom: 3.3, 4.0, 3.7, 4.2, 3.8, 3.0
length × width × height (Å): 8.3 × 8.3 × 4.4, 11.1 × 4.5 × 2.4, 10.9 × 4.5 × 3.9, 6.8 × 4.6 × 4.6, 17.3 × 2.3 × 2.3, 9.4 × 6.2 × 5.8
energy above the lowest of the shapes tried (kcal/mol): 63.2, 13.7, 24.1, 0.0, 39.6, 67.7

Lowest (Å):
atom,x,y,z
Na,0.119,0.124,0.166
F,0.007,0.026,2.288
Na,0.028,0.063,4.539
F,0.074,0.125,6.680
F,0.023,2.271,0.011
Na,-0.012,2.278,2.309
F,-0.026,2.289,4.475
Na,0.034,2.299,6.750
Na,0.134,4.419,0.149
F,0.025,4.531,2.271
Na,0.048,4.515,4.522
F,0.095,4.472,6.662
F,2.266,0.010,0.024
Na,2.259,-0.014,2.323
F,2.254,-0.014,4.489
Na,2.248,0.063,6.762
Na,2.275,2.262,0.007
F,2.269,2.267,2.237
Na,2.266,2.277,4.546
F,2.259,2.288,6.783
F,2.283,4.513,0.007
Na,2.277,4.547,2.305
F,2.274,4.568,4.470
Na,2.269,4.515,6.743
Na,4.414,0.107,0.176
F,4.512,0.008,2.299
Na,4.481,0.043,4.551
F,4.421,0.105,6.691
F,4.526,2.254,0.021
Na,4.550,2.260,2.320
F,4.556,2.269,4.486
Na,4.484,2.279,6.761
Na,4.430,4.403,0.160
F,4.531,4.513,2.281
Na,4.501,4.496,4.531
F,4.443,4.452,6.671


KBr clusters by size (errors not measured):

units,neighbours per atom,mean bond (Å),"binding energy per unit, from single units (kJ/mol)"
2,2.0,3.01,88
3,2.3,3.07,104
4,3.0,3.12,134
5,3.4,3.19,133
6,3.3,3.15,146
8,3.5,3.15,153